## Isomers (calculated, isolated molecules, 298.15 K)

### C5H4ClNS (±1.5 kJ/mol)

isomer: relative enthalpy (kJ/mol)
- C=Cc1csc(Cl)n1: 57.8
- Sc1cncc(Cl)c1: 14.4
- Sc1ccc(Cl)nc1: 6.1
- Sc1ccnc(Cl)c1: 0.0

### C7H11F (±0.8 kJ/mol)

- CC/C(=C/F)C1CC1: 2.9
- CC/C(=C\F)C1CC1: 0.0

### C4H6ClNO2 (±0.8 kJ/mol)

- C/N=C(/Cl)CC(=O)O: 25.8
- C/N=C(\Cl)CC(=O)O: 0.0

### C3H5N3O3S (±1.9 kJ/mol)

- O=[N+]([O-])NC(=S)N[C@H]1CO1: 332.5
- CC(=O)NC(=S)N[N+](=O)[O-]: 186.8
- CS(=O)(=O)CC(=O)N=[N+]=[N-]: 77.4
- CS(=O)(=O)c1nnc(O)[nH]1: 0.0

### C5H5F3N2OS (±2 kJ/mol)

- C#CCNC(=S)NOC(F)(F)F: 274.8
- NCc1scnc1OC(F)(F)F: 0.0

### C10H19N3 (±1 kJ/mol)

- CC(C)(C)[C@H]1C[C@H](CN)N[C@H]1C#N: 7.7
- CC(C)(C)[C@H]1C[C@@H](CN)N[C@H]1C#N: 6.5
- CC(C)(C)[C@H]1C[C@H](CN)N[C@@H]1C#N: 2.1
- CC(C)(C)[C@H]1C[C@@H](CN)N[C@@H]1C#N: 0.0

### C12H14N2OS (±1.1 kJ/mol)

- O=C(N[C@H]1CNc2ccccc2C1)[C@@H]1CS1: 1.8
- O=C(N[C@H]1CNc2ccccc2C1)[C@H]1CS1: 0.0

### C10H11NO2 (±1 kJ/mol)

- C[C@H]1C(=O)N[C@H]1Oc1ccccc1: 1.2
- C[C@H]1C(=O)N[C@@H]1Oc1ccccc1: 0.0